# Isomers of C13H15NO4, computed (gas phase, 298.15 K, from a machine-learned potential, ±1.2 kJ/mol)

isomer: ΔH relative to the lowest isomer listed (kJ/mol)
O=C1[C@H](CCO)CC[C@H]1c1ccc([N+](=O)[O-])cc1: 0.0
O=C1[C@H](CCO)CC[C@@H]1c1ccc([N+](=O)[O-])cc1: 3.5